**Bonds broken and formed (computed, gas phase, 298.15 K, bond dissociation enthalpies in kJ/mol, machine-learned potential, ±2 kJ/mol)**

2-isopropenylthiophene, C=C(C)c1cccs1 + hydrogen fluoride, F -> fluoromethane, CF + 2-vinylthiophene, C=Cc1cccs1; broken C-C in 2-isopropenylthiophene, C=C(C)c1cccs1 385.6, F-H in hydrogen fluoride, F 570.3; formed C-F in fluoromethane, CF 461.5, C-H in 2-vinylthiophene, C=Cc1cccs1 427.2; ΔH 955.9 - 888.7 = 67.2 kJ/mol